Enthalpies of homolysis (computed, gas phase, 298.15 K, some bonds left out, machine-learned potential, ±0.5 kcal/mol):

CCNS(=O)(=O)c1cccc(C(C)(C)C)c1

bond: radicals formed, enthalpy of homolysis (kcal/mol)
- C-C: methyl radical ([CH3]) + [CH2]NS(=O)(=O)c1cccc(C(C)(C)C)c1, 85.8
- C-N: ethyl radical ([CH2]C) + CC(C)(C)c1cccc(S([NH])(=O)=O)c1, 89.5
- N-S: CC[NH] + CC(C)(C)c1cccc([S](=O)=O)c1, 74.3
- C-S: CCN[S](=O)=O + CC(C)(C)c1c[c]ccc1, 85.4
- C-C: CCNS(=O)(=O)c1c[c]ccc1 + tert-butyl radical (C[C](C)C), 99.6
- C-C: CCNS(=O)(=O)c1cccc([C](C)C)c1 + methyl radical ([CH3]), 76.2
- C-H: [CH2]CNS(=O)(=O)c1cccc(C(C)(C)C)c1 + hydrogen atom ([H]), 102.2
- C-H: C[CH]NS(=O)(=O)c1cccc(C(C)(C)C)c1 + hydrogen atom ([H]), 94.6
- N-H: CC[N]S(=O)(=O)c1cccc(C(C)(C)C)c1 + hydrogen atom ([H]), 102.7
- C-H: CCNS(=O)(=O)c1[c]ccc(C(C)(C)C)c1 + hydrogen atom ([H]), 114.6
- C-H: CCNS(=O)(=O)c1c[c]cc(C(C)(C)C)c1 + hydrogen atom ([H]), 112.7
- C-H: CCNS(=O)(=O)c1cc[c]c(C(C)(C)C)c1 + hydrogen atom ([H]), 111.7
- C-H: [CH2]C(C)(C)c1cccc(S(=O)(=O)NCC)c1 + hydrogen atom ([H]), 102.5
- C-H: CCNS(=O)(=O)c1[c]c(C(C)(C)C)ccc1 + hydrogen atom ([H]), 112.8

CC(C)c1cnc(Br)cn1

- C-C: methyl radical ([CH3]) + C[CH]c1cnc(Br)cn1, 76.6
- C-C: isopropyl radical (C[CH]C) + Brc1cn[c]cn1, 100.0
- C-Br: CC(C)c1cn[c]cn1 + bromine atom ([Br]), 77.4
- C-H: [CH2]C(C)c1cnc(Br)cn1 + hydrogen atom ([H]), 102.5
- C-H: C[C](C)c1cnc(Br)cn1 + hydrogen atom ([H]), 86.1
- C-H: CC(C)c1[c]nc(Br)cn1 + hydrogen atom ([H]), 108.1
- C-H: CC(C)c1cnc(Br)[c]n1 + hydrogen atom ([H]), 108.2

COC1CC(C#N)CO1

- C-O: methyl radical ([CH3]) + N#CC1COC([O])C1, 85.7
- C-O: methoxy radical (C[O]) + N#CC1C[CH]OC1, 90.3
- C-C: COC1C[CH]CO1 + [C]#N, 117.9
- C-H: [CH2]OC1CC(C#N)CO1 + hydrogen atom ([H]), 97.5
- C-H: CO[C]1CC(C#N)CO1 + hydrogen atom ([H]), 97.4
- C-H: COC1[CH]C(C#N)CO1 + hydrogen atom ([H]), 101.6
- C-H: COC1C[C](C#N)CO1 + hydrogen atom ([H]), 90.0
- C-H: COC1CC(C#N)[CH]O1 + hydrogen atom ([H]), 95.6

CC(C)(C)N1CCC(CN)CC1=O

- C-C: methyl radical ([CH3]) + C[C](C)N1CCC(CN)CC1=O, 82.4
- C-N: tert-butyl radical (C[C](C)C) + NCC1CC[N]C(=O)C1, 85.8
- C-C: CC(C)(C)N1CC[CH]CC1=O + [CH2]N, 80.9
- C-N: [CH2]C1CCN(C(C)(C)C)C(=O)C1 + amino radical ([NH2]), 86.3
- C-H: [CH2]C(C)(C)N1CCC(CN)CC1=O + hydrogen atom ([H]), 101.4
- C-H: CC(C)(C)N1[CH]CC(CN)CC1=O + hydrogen atom ([H]), 90.5
- C-H: CC(C)(C)N1C[CH]C(CN)CC1=O + hydrogen atom ([H]), 99.0
- C-H: CC(C)(C)N1CC[C](CN)CC1=O + hydrogen atom ([H]), 97.2
- C-H: CC(C)(C)N1CCC([CH]N)CC1=O + hydrogen atom ([H]), 92.3
- N-H: CC(C)(C)N1CCC(C[NH])CC1=O + hydrogen atom ([H]), 99.3
- C-H: CC(C)(C)N1CCC(CN)[CH]C1=O + hydrogen atom ([H]), 93.6

Nc1ccc2ccc(Br)cc2n1

- C-N: amino radical ([NH2]) + Brc1ccc2cc[c]nc2c1, 105.7
- C-Br: Nc1ccc2cc[c]cc2n1 + bromine atom ([Br]), 82.1
- N-H: [NH]c1ccc2ccc(Br)cc2n1 + hydrogen atom ([H]), 96.5
- C-H: Nc1[c]cc2ccc(Br)cc2n1 + hydrogen atom ([H]), 112.9
- C-H: Nc1c[c]c2ccc(Br)cc2n1 + hydrogen atom ([H]), 112.7
- C-H: Nc1ccc2[c]cc(Br)cc2n1 + hydrogen atom ([H]), 112.8
- C-H: Nc1ccc2c[c]c(Br)cc2n1 + hydrogen atom ([H]), 114.6
- C-H: Nc1ccc2ccc(Br)[c]c2n1 + hydrogen atom ([H]), 115.9

N=C(N)CS

- C-N: N=[C]CS + amino radical ([NH2]), 98.6
- C-C: N=[C]N + [CH2]S, 84.0
- C-S: [CH2]C(=N)N + sulfanyl radical ([SH]), 68.4
- N-H: [N]=C(N)CS + hydrogen atom ([H]), 96.1
- N-H: [NH]C(=N)CS + hydrogen atom ([H]), 101.2
- C-H: N=C(N)[CH]S + hydrogen atom ([H]), 87.7
- S-H: N=C(N)C[S] + hydrogen atom ([H]), 87.3

CC(=O)NC1(CCc2ccccc2)CCCC(O)c2oncc2C1

- C-C: methyl radical ([CH3]) + O=[C]NC1(CCc2ccccc2)CCCC(O)c2oncc2C1, 88.9
- C-N: acetyl radical (C[C]=O) + [NH]C1(CCc2ccccc2)CCCC(O)c2oncc2C1, 98.0
- C-N: CC([NH])=O + OC1CCC[C](CCc2ccccc2)Cc2cnoc21, 93.0
- C-C: CC(=O)N[C]1CCCC(O)c2oncc2C1 + [CH2]Cc1ccccc1, 84.7
- C-C: [CH2]C1(NC(C)=O)CCCC(O)c2oncc2C1 + benzyl radical ([CH2]c1ccccc1), 80.0
- C-C: [CH2]CC1(NC(C)=O)CCCC(O)c2oncc2C1 + phenyl radical ([c]1ccccc1), 103.7
- C-O: CC(=O)NC1(CCc2ccccc2)CCC[CH]c2oncc2C1 + hydroxyl radical ([OH]), 81.6
- C-H: [CH2]C(=O)NC1(CCc2ccccc2)CCCC(O)c2oncc2C1 + hydrogen atom ([H]), 99.5
- N-H: CC(=O)[N]C1(CCc2ccccc2)CCCC(O)c2oncc2C1 + hydrogen atom ([H]), 108.9
- C-H: CC(=O)NC1([CH]Cc2ccccc2)CCCC(O)c2oncc2C1 + hydrogen atom ([H]), 99.4
- C-H: CC(=O)NC1(C[CH]c2ccccc2)CCCC(O)c2oncc2C1 + hydrogen atom ([H]), 87.0
- C-H: CC(=O)NC1(CCc2[c]cccc2)CCCC(O)c2oncc2C1 + hydrogen atom ([H]), 112.8
- C-H: CC(=O)NC1(CCc2c[c]ccc2)CCCC(O)c2oncc2C1 + hydrogen atom ([H]), 112.5
- C-H: CC(=O)NC1(CCc2cc[c]cc2)CCCC(O)c2oncc2C1 + hydrogen atom ([H]), 112.9
- C-H: CC(=O)NC1(CCc2ccccc2)[CH]CCC(O)c2oncc2C1 + hydrogen atom ([H]), 96.0
- C-H: CC(=O)NC1(CCc2ccccc2)C[CH]CC(O)c2oncc2C1 + hydrogen atom ([H]), 96.0
- C-H: CC(=O)NC1(CCc2ccccc2)CC[CH]C(O)c2oncc2C1 + hydrogen atom ([H]), 97.6
- C-H: CC(=O)NC1(CCc2ccccc2)CCC[C](O)c2oncc2C1 + hydrogen atom ([H]), 80.7
- O-H: CC(=O)NC1(CCc2ccccc2)CCCC([O])c2oncc2C1 + hydrogen atom ([H]), 107.7
- C-H: CC(=O)NC1(CCc2ccccc2)CCCC(O)c2on[c]c2C1 + hydrogen atom ([H]), 116.9
- C-H: CC(=O)NC1(CCc2ccccc2)[CH]c2cnoc2C(O)CCC1 + hydrogen atom ([H]), 97.5

CC(=O)COC(=O)CN(C)C

- C-C: methyl radical ([CH3]) + CN(C)CC(=O)OC[C]=O, 85.6
- C-C: acetyl radical (C[C]=O) + [CH2]OC(=O)CN(C)C, 81.9
- C-O: CC(=O)C[O] + CN(C)C[C]=O, 97.1
- C-C: CC(=O)CO[C]=O + [CH2]N(C)C, 85.5
- C-N: [CH2]C(=O)OCC(C)=O + C[N]C, 74.6
- C-N: C[N]CC(=O)OCC(C)=O + methyl radical ([CH3]), 79.9
- C-H: [CH2]C(=O)COC(=O)CN(C)C + hydrogen atom ([H]), 96.7
- C-H: CC(=O)[CH]OC(=O)CN(C)C + hydrogen atom ([H]), 90.9
- C-H: CC(=O)COC(=O)[CH]N(C)C + hydrogen atom ([H]), 80.7
- C-H: [CH2]N(C)CC(=O)OCC(C)=O + hydrogen atom ([H]), 92.5